Computed vibrations (gas phase, harmonic)

C#CC/C=C/C(=O)OCc1ccncc1, C12H11NO2

Harmonic vibrations (cm^-1): 15, 26, 37, 74, 89, 124, 169, 193, 212, 254, 303, 321, 344, 378, 384, 453, 513, 604, 623, 650, 662, 678, 692, 748, 759, 813, 843, 870, 884, 891, 939, 962, 984, 1005, 1006, 1009, 1016, 1039, 1059, 1093, 1110, 1194, 1238, 1242, 1254, 1255, 1302, 1311, 1335, 1372, 1375, 1412, 1446, 1465, 1498, 1532, 1614, 1650, 1714, 1776, 2183, 3037, 3068, 3090, 3151, 3172, 3174, 3177, 3192, 3211, 3212, 3463
Zero-point energy: 5.514 eV
Entropy at 298.15 K (vibrations below 60 cm^-1 counted as 60): 499.4 J/(mol K)
Rotational constants (GHz): 1.269, 0.245, 0.237

C#CCCOC(=O)/C=C/Br, C7H7BrO2

Harmonic vibrations (cm^-1): 33, 46, 87, 117, 130, 155, 182, 241, 311, 346, 367, 436, 533, 648, 661, 696, 710, 771, 805, 857, 945, 970, 972, 1042, 1075, 1104, 1178, 1256, 1267, 1313, 1333, 1341, 1426, 1489, 1502, 1656, 1778, 2180, 3060, 3096, 3109, 3161, 3222, 3224, 3464
Zero-point energy: 3.366 eV
Entropy at 298.15 K (vibrations below 60 cm^-1 counted as 60): 445.2 J/(mol K)
Rotational constants (GHz): 5.649, 0.231, 0.229

C#CCCOC(=O)/C=C\Br, C7H7BrO2

Harmonic vibrations (cm^-1): 24, 46, 69, 92, 131, 159, 241, 302, 333, 360, 413, 463, 593, 630, 646, 660, 676, 751, 802, 823, 939, 964, 971, 1039, 1075, 1103, 1191, 1232, 1265, 1316, 1339, 1376, 1425, 1489, 1501, 1657, 1786, 2180, 3061, 3094, 3110, 3159, 3196, 3222, 3465
Zero-point energy: 3.370 eV
Entropy at 298.15 K (vibrations below 60 cm^-1 counted as 60): 444.1 J/(mol K)
Rotational constants (GHz): 2.835, 0.312, 0.289

C#CCCOC(=O)/C=C\C(F)F, C8H8F2O2

Harmonic vibrations (cm^-1): 22, 24, 46, 66, 90, 150, 158, 228, 262, 319, 346, 381, 414, 473, 479, 558, 646, 650, 664, 728, 739, 792, 846, 906, 972, 1016, 1033, 1075, 1089, 1093, 1106, 1130, 1232, 1252, 1269, 1318, 1339, 1365, 1400, 1422, 1464, 1490, 1503, 1722, 1782, 2181, 3060, 3098, 3110, 3163, 3179, 3196, 3210, 3464
Zero-point energy: 4.012 eV
Entropy at 298.15 K (vibrations below 60 cm^-1 counted as 60): 470.5 J/(mol K)
Rotational constants (GHz): 2.593, 0.319, 0.305